## Isomers (calculated, isolated molecules, 298.15 K)

### C10H12N4OS (±1.1 kJ/mol)

| isomer | ΔH relative to the lowest isomer listed (kJ/mol) |
| --- | --- |
| CN[C@@H]1Sc2nnc3c(c21)[C@H](/C=N\O)CC3 | 3 |
| CN[C@@H]1Sc2nnc3c(c21)[C@@H](/C=N\O)CC3 | 2 |
| CN[C@@H]1Sc2nnc3c(c21)[C@@H](/C=N/O)CC3 | 0 |
| CN[C@@H]1Sc2nnc3c(c21)[C@H](/C=N/O)CC3 | 0 |

### C13H19N (±3 kJ/mol)

| isomer | ΔH relative to the lowest isomer listed (kJ/mol) |
| --- | --- |
| CC[C@@H]1CCC[C@H](c2ccccc2)N1 | 17 |
| NC[C@H]1CC[C@H](c2ccccc2)CC1 | 12 |
| C[C@@H]1CCC[C@H](Cc2ccccc2)N1 | 9 |
| C=Cc1ccc([C@@H](C)CCN)c(C)c1 | 77 |
| C[C@@H](c1cccnc1)C1CCCCC1 | 16 |
| CC(C)(C)[C@@H]1N[C@H]1Cc1ccccc1 | 106 |
| N[C@@H]1CCC[C@H](Cc2ccccc2)C1 | 0 |
| CC(C)[C@@H]1CCN(c2ccccc2)C1 | 40 |

### C14H15NO (±1.1 kJ/mol)

| isomer | ΔH relative to the lowest isomer listed (kJ/mol) |
| --- | --- |
| NC(=O)/C=C/C=C/C=C\Cc1ccccc1 | 5 |
| NC(=O)/C=C/C=C/C=C/Cc1ccccc1 | 0 |
| NC(=O)/C=C/C=C\C=C/Cc1ccccc1 | 12 |

### C6H11PS (±0.8 kJ/mol)

| isomer | ΔH relative to the lowest isomer listed (kJ/mol) |
| --- | --- |
| CP(C)/C=C/C=C/S | 0 |
| CP(C)/C=C\C=C\S | 3 |
| CP(C)/C=C\C=C/S | 5 |
| CP(C)/C=C/C=C\S | 2 |